Interaction energies (calculated, gas phase, molecules kept rigid in the shapes that they have in contact, zero with the same shapes far apart, from a machine-learned potential, ±0.1 kcal/mol)

acetone, CC(C)=O and dimethyl sulfoxide, CS(C)=O, C···S

| distance (Å) | interaction energy (kcal/mol) |
| --- | --- |
| 3.39 | -4.9 |
| 3.59 | -8.1 |
| 3.79 | -8.9 |
| 3.99 | -8.4 |
| 4.19 | -7.5 |
| 4.49 | -6.0 |
| 4.79 | -4.6 |
| 5.29 | -3.0 |
| 5.79 | -2.0 |
| 6.79 | -1.0 |
| 7.79 | -0.6 |
| 9.79 | -0.2 |

N#CCCC#N and chloroform, ClC(Cl)Cl, C···Cl

| distance (Å) | interaction energy (kcal/mol) |
| --- | --- |
| 3.09 | -3.3 |
| 3.29 | -5.4 |
| 3.49 | -5.9 |
| 3.69 | -5.6 |
| 3.89 | -5.0 |
| 4.19 | -3.9 |
| 4.49 | -3.0 |
| 4.99 | -1.9 |
| 5.49 | -1.2 |
| 6.49 | -0.5 |
| 7.49 | -0.2 |
| 9.49 | 0.0 |

fluoroform, FC(F)F and acrolein, C=CC=O, C···O

| distance (Å) | interaction energy (kcal/mol) |
| --- | --- |
| 2.83 | -1.9 |
| 3.03 | -4.0 |
| 3.23 | -4.5 |
| 3.43 | -4.3 |
| 3.63 | -3.7 |
| 3.93 | -2.9 |
| 4.23 | -2.3 |
| 4.73 | -1.5 |
| 5.23 | -1.0 |
| 6.23 | -0.5 |
| 7.23 | -0.3 |
| 9.23 | -0.1 |